Reaction thermochemistry (computed, gas phase, 298.15 K, ±3 kJ/mol)

| reaction | ΔH (kJ/mol) | Gibbs energy of reaction (kJ/mol) |
| --- | --- | --- |
| CC(=O)CC(O)COC(C)=O + [H][H] (hydrogen) ⇌ CC(=O)OCC(O)CC(C)O | -52 | -19 |
| CC(=O)CC(O)COC(C)=O ⇌ CC(=O)CC(=O)COC(C)=O + [H][H] (hydrogen) | 77 | 36 |
| CC(=O)CC(O)COC(C)=O + CO (methanol) ⇌ COC(C)(O)CC(O)COC(C)=O | -28 | 25 |
| CC(=O)CC(O)COC(C)=O + ClCl (chlorine) ⇌ CC(=O)CC(O)(Cl)COC(C)=O + Cl (hydrogen chloride) | -139 | -140 |
| CC(CNc1ccc[nH]1)C1CCC(C(F)(F)F)C1 + ClCl (chlorine) ⇌ CC(CNc1ccc[nH]1)C1CC(C(F)(F)F)CC1Cl + Cl (hydrogen chloride) | -133 | -128 |
| CC(CNc1ccc[nH]1)C1CCC(C(F)(F)F)C1 + ClCl (chlorine) ⇌ CC(CNc1[nH]ccc1Cl)C1CCC(C(F)(F)F)C1 + Cl (hydrogen chloride) | -120 | -116 |
| CC(CNc1ccc[nH]1)C1CCC(C(F)(F)F)C1 + C (methane) ⇌ CC1CCC(C(C)CNc2ccc[nH]2)C1 + FC(F)F (fluoroform) | 46 | 35 |
| CC(CNc1ccc[nH]1)C1CCC(C(F)(F)F)C1 + O[N+](=O)[O-] (nitric acid) ⇌ CC(CNc1ccc([N+](=O)[O-])[nH]1)C1CCC(C(F)(F)F)C1 + O (water) | -141 | -132 |
| C=CPCc1ccccc1 + ClCl (chlorine) ⇌ C=CPCc1ccccc1Cl + Cl (hydrogen chloride) | -126 | -122 |
| C=CPCc1ccccc1 + [H][H] (hydrogen) ⇌ CCPCc1ccccc1 | -128 | -90 |
| C=CPCc1ccccc1 + ClCl (chlorine) ⇌ C=CPCc1ccc(Cl)cc1 + Cl (hydrogen chloride) | -123 | -121 |
| C=CPCc1ccccc1 + BrBr (bromine) ⇌ BrCC(Br)PCc1ccccc1 | -114 | -66 |